# Heats of reaction, computed (isolated molecules, 298.15 K, ±0.6 kcal/mol)

reaction	heat of reaction (kcal/mol)
CSCN=CC[N+](=O)[O-] + C -> C=NCSC + CC[N+](=O)[O-]	4.6
CSCN=CC[N+](=O)[O-] + [H][H] -> CSCNCC[N+](=O)[O-]	-24.4
CSCN=CC[N+](=O)[O-] + 3 [H][H] -> CSCN=CCN + 2 O	-106.4
CSCN=CC[N+](=O)[O-] + ClCl -> CSCN=CC(Cl)[N+](=O)[O-] + Cl	-23.6
CSCN=CC[N+](=O)[O-] + C -> CC=NCSC + C[N+](=O)[O-]	0.6
CSCN=CC[N+](=O)[O-] + OO -> CS(=O)CN=CC[N+](=O)[O-] + O	-53.6
CSCN=CC[N+](=O)[O-] + ClCl -> O=[N+]([O-])CC=NCSCCl + Cl	-27.4
ClCC=NCBr + Cl -> ClCC=NCCl + Br	2.1
ClCC=NCBr + ClCl -> ClC(Cl)C=NCBr + Cl	-25.7
ClCC=NCBr + ClCl -> ClCC=NC(Cl)Br + Cl	-27.5
ClCC=NCBr + O -> OCC=NCBr + Cl	2.7
ClCC=NCBr + C -> C=NCBr + CCCl	5.9
ClCC=NCBr + N -> NCN=CCCl + Br	0.4
ClCC=NCBr + [H][H] -> ClCCNCBr	-29.4
ClCC=NCBr + C -> CC=NCBr + CCl	1.3
ClCC=NCC1CC1 + [H][H] -> CCCCN=CCCl	-35.6
ClCC=NCC1CC1 + [H][H] -> ClCCNCC1CC1	-22.2
ClCC=NCC1CC1 + [H][H] -> CC(C)CN=CCCl	-38.4
ClCC=NCC1CC1 + O -> OCC=NCC1CC1 + Cl	2.7
ClCC=NCC1CC1 + ClCl -> ClCC=NCC1CC1Cl + Cl	-28.1
ClCC=NCC1CC1 + C -> CC1CC1 + CN=CCCl	4.4
ClCC=NCC1CC1 + C -> C=NCC1CC1 + CCCl	6.2
ClCC=NCC1CC1 + ClCl -> ClCC=NCC1(Cl)CC1 + Cl	-30.0